## Bond lengths and angles of C=CCOC/C=C/[C@@H]1CO1 (computed, isolated molecules, atoms numbered as in the SMILES, hydrogens last)

bond: length (Å)
C1=C2: 1.331
C2-C3: 1.498
C3-O4: 1.416
O4-C5: 1.410
C5-C6: 1.491
C6=C7: 1.331
C7-C8: 1.479
C8-C9: 1.467
C9-O10: 1.429
O10-C8: 1.426

angle: value (degrees)
C1-C2-C3: 123.7
C2-C3-O4: 112.8
C3-O4-C5: 112.5
O4-C5-C6: 110.3
C5-C6-C7: 124.4
C6-C7-C8: 122.9
C7-C8-C9: 121.7
C7-C8-O10: 117.1
C9-C8-O10: 59.2
C8-C9-O10: 59.0
C9-O10-C8: 61.9